Computed bond strengths of CC(C)CC(C(=O)NCC(N)=O)C(C)C (isolated molecules, 298.15 K, some bonds left out, ±0.6 kcal/mol):

| bond | radicals formed | bond dissociation enthalpy (kcal/mol) |
| --- | --- | --- |
| C-C | methyl radical ([CH3]) + C[CH]CC(C(=O)NCC(N)=O)C(C)C | 88.4 |
| C-C | isopropyl radical (C[CH]C) + [CH2]C(C(=O)NCC(N)=O)C(C)C | 88.4 |
| C-C | [CH2]C(C)C + CC(C)[CH]C(=O)NCC(N)=O | 83.6 |
| C-C | CC(C)[CH]CC(C)C + NC(=O)CN[C]=O | 89.2 |
| C-N | CC(C)CC([C]=O)C(C)C + [NH]CC(N)=O | 97.3 |
| C-N | CC(C)CC(C([NH])=O)C(C)C + [CH2]C(N)=O | 95.6 |
| C-C | [CH2]NC(=O)C(CC(C)C)C(C)C + N[C]=O | 83.1 |
| C-N | CC(C)CC(C(=O)NC[C]=O)C(C)C + amino radical ([NH2]) | 102.8 |
| C-C | CC(C)C[CH]C(=O)NCC(N)=O + isopropyl radical (C[CH]C) | 81.2 |
| C-C | C[CH]C(CC(C)C)C(=O)NCC(N)=O + methyl radical ([CH3]) | 88.6 |
| C-H | [CH2]C(C)CC(C(=O)NCC(N)=O)C(C)C + hydrogen atom ([H]) | 100.9 |
| C-H | C[C](C)CC(C(=O)NCC(N)=O)C(C)C + hydrogen atom ([H]) | 96.6 |
| C-H | CC(C)[CH]C(C(=O)NCC(N)=O)C(C)C + hydrogen atom ([H]) | 99.2 |
| C-H | CC(C)C[C](C(=O)NCC(N)=O)C(C)C + hydrogen atom ([H]) | 93.5 |
| N-H | CC(C)CC(C(=O)[N]CC(N)=O)C(C)C + hydrogen atom ([H]) | 109.2 |
| C-H | CC(C)CC(C(=O)N[CH]C(N)=O)C(C)C + hydrogen atom ([H]) | 86.5 |
| N-H | CC(C)CC(C(=O)NCC([NH])=O)C(C)C + hydrogen atom ([H]) | 116.3 |
| C-H | C[C](C)C(CC(C)C)C(=O)NCC(N)=O + hydrogen atom ([H]) | 97.0 |